Bond lengths and angles (computed, gas phase, atoms numbered as in the SMILES, hydrogens last)

**OC[C@H]1CN[C@H](SCC2CC2)NC1**

bond: length (Å)
- O1-C2: 1.420
- C2-C3: 1.526
- C3-C4: 1.532
- C4-N5: 1.465
- N5-C6: 1.441
- C6-S7: 1.842
- S7-C8: 1.811
- C8-C9: 1.502
- C9-C10: 1.504
- C10-C11: 1.504
- C6-N12: 1.461
- N12-C13: 1.471
- C13-C3: 1.527
- C11-C9: 1.504

angle: value (degrees)
- O1-C2-C3: 114.0
- C2-C3-C4: 113.4
- C2-C3-C13: 112.0
- C4-C3-C13: 108.7
- C3-C4-N5: 114.0
- C4-N5-C6: 113.1
- N5-C6-S7: 111.2
- N5-C6-N12: 112.5
- S7-C6-N12: 109.8
- C6-S7-C8: 100.1
- S7-C8-C9: 114.4
- C8-C9-C10: 118.3
- C8-C9-C11: 119.3
- C10-C9-C11: 60.0

**COC(=O)[C@@H](SCC(F)F)c1cc(C(F)(F)F)c(F)o1**

bond: length (Å)
- C1-O2: 1.437
- O2-C3: 1.331
- C3=O4: 1.207
- C3-C5: 1.509
- C5-S6: 1.837
- S6-C7: 1.805
- C7-C8: 1.508
- C8-F9: 1.359
- C8-F10: 1.360
- C5-C11: 1.480
- C11:C12: 1.354
- C12:C13: 1.439
- C13-C14: 1.482
- C14-F15: 1.339
- C14-F16: 1.333
- C14-F17: 1.339
- C13:C18: 1.351
- C18-F19: 1.301
- C18:O20: 1.333
- O20:C11: 1.379

angle: value (degrees)
- C1-O2-C3: 114.6
- O2-C3-O4: 124.5
- O2-C3-C5: 111.1
- O4-C3-C5: 124.3
- C3-C5-S6: 108.7
- C3-C5-C11: 112.3
- S6-C5-C11: 113.3
- C5-S6-C7: 101.6
- S6-C7-C8: 113.1
- C7-C8-F9: 109.9
- C7-C8-F10: 108.6
- F9-C8-F10: 106.9
- C5-C11-C12: 135.0
- C5-C11-O20: 115.0

**NC(=O)COc1cccc(S)c1**

bond: length (Å)
- N1-C2: 1.351
- C2=O3: 1.215
- C2-C4: 1.523
- C4-O5: 1.414
- O5-C6: 1.369
- C6:C7: 1.393
- C7:C8: 1.385
- C8:C9: 1.391
- C9:C10: 1.391
- C10-S11: 1.762
- C10:C12: 1.398
- C12:C6: 1.391

angle: value (degrees)
- N1-C2-O3: 124.5
- N1-C2-C4: 114.8
- O3-C2-C4: 120.6
- C2-C4-O5: 114.1
- C4-O5-C6: 117.1
- O5-C6-C7: 115.5
- O5-C6-C12: 123.7
- C7-C6-C12: 120.8
- C6-C7-C8: 119.2
- C7-C8-C9: 121.0
- C8-C9-C10: 119.4
- C9-C10-S11: 117.7
- C9-C10-C12: 120.5
- S11-C10-C12: 121.8

**CC(C)(C)CNC(=O)CC(C)(C)C**

bond: length (Å)
- C1-C2: 1.526
- C2-C3: 1.526
- C2-C4: 1.525
- C2-C5: 1.534
- C5-N6: 1.449
- N6-C7: 1.361
- C7=O8: 1.221
- C7-C9: 1.515
- C9-C10: 1.542
- C10-C11: 1.527
- C10-C12: 1.527
- C10-C13: 1.527

angle: value (degrees)
- C1-C2-C3: 109.6
- C1-C2-C4: 109.9
- C1-C2-C5: 110.1
- C3-C2-C4: 109.6
- C3-C2-C5: 107.3
- C4-C2-C5: 110.3
- C2-C5-N6: 114.8
- C5-N6-C7: 122.7
- N6-C7-O8: 122.3
- N6-C7-C9: 115.5
- O8-C7-C9: 122.2
- C7-C9-C10: 114.7
- C9-C10-C11: 107.5
- C9-C10-C12: 110.6